# Acidities of CC(C)(N)CC(N)=O, computed (gas phase, 298.15 K, machine-learned potential, ±0.5 kcal/mol)

ion formed           atom  deprotonation enthalpy (kcal/mol)
CC(C)(N)CC([NH-])=O  N     356.8
CC(C)(N)[CH-]C(N)=O  C     371.0